**Computed isomers (isolated molecules, 298.15 K, ±0.9 kJ/mol)**

C9H18O2Si

isomer: relative enthalpy (kJ/mol)
COC[C@H](C=O)/C=C\[Si](C)(C)C: 5.8
COC[C@H](C=O)/C=C/[Si](C)(C)C: 0.0

C10H13NO

N#CC/C=C/C=C\C=C/CCO: 12.6
N#CC/C=C/C=C\C=C\CCO: 5.1
N#CC/C=C/C=C/C=C/CCO: 1.8
N#CC/C=C/C=C/C=C\CCO: 0.0